Enthalpies of isomers (computed, isolated molecules, 298.15 K)

C5H9NO3S (±0.8 kJ/mol):

| isomer | ΔH relative to the lowest isomer listed (kJ/mol) |
| --- | --- |
| C[S@@](=O)/C(O)=C\C(=O)CN | 1 |
| C[S@@](=O)/C(O)=C/C(=O)CN | 0 |

C11H15FO3 (±3 kJ/mol):

| isomer | ΔH relative to the lowest isomer listed (kJ/mol) |
| --- | --- |
| COC(CO)(Cc1ccc(F)cc1)OC | 5 |
| COC[C@@](O)(Cc1ccc(F)cc1)OC | 0 |

C9H13NO3 (±1 kJ/mol):

| isomer | ΔH relative to the lowest isomer listed (kJ/mol) |
| --- | --- |
| COC(=O)[C@@H]1NC(=O)[C@H]1C1CCC1 | 1 |
| COC(=O)[C@@H]1NC(=O)[C@@H]1C1CCC1 | 0 |

C11H14N2 (±2 kJ/mol):

| isomer | ΔH relative to the lowest isomer listed (kJ/mol) |
| --- | --- |
| c1ccc(/N=N/C2CCCC2)cc1 | 167 |
| NC/C=C/C=N/Cc1ccccc1 | 164 |
| Nc1ccc(/C=N/CC2CC2)cc1 | 163 |
| C=C/C(Cc1ccc(N)cc1)=N/C | 144 |
| C(=N\c1ccccc1)/[C@@H]1CCCN1 | 120 |
| c1cc2c(nn1)[C@@H]1CCC[C@@H]1CC2 | 116 |
| CN(C)CCc1cccc(C#N)c1 | 115 |
| N#CCC[C@@H](N)Cc1ccccc1 | 60 |
| CC[C@@](N)(C#N)Cc1ccccc1 | 54 |
| c1cc2c(cn1)[C@@H]1CCCC[C@@H]1N2 | 30 |
| CC(C)c1cccc2cc(N)[nH]c12 | 13 |
| CC(C)(C)c1ccc2nc[nH]c2c1 | 0 |

C6H10N2O2 (±1.9 kJ/mol):

| isomer | ΔH relative to the lowest isomer listed (kJ/mol) |
| --- | --- |
| CN(C)C=C=CC[N+](=O)[O-] | 609 |
| COC[C@@H](CCC#N)N=O | 448 |
| C#CCNC(=O)[C@@H](N)CO | 298 |
| COc1coc(N(C)C)n1 | 267 |
| CC(=O)NC/N=C/CC=O | 194 |
| C=C[C@@H](O)N/C=C\C(N)=O | 187 |
| CC(=O)C[C@@H]1N[C@H]1C(N)=O | 183 |
| C=C[C@@H](OC(C)=N)C(N)=O | 176 |
| CCCOC(=O)[C@@H](N)C#N | 172 |
| O=CNC(=O)NC1CCC1 | 127 |
| CC(=O)N[C@@H]1C(=O)N[C@H]1C | 121 |
| C[C@@H]1CC(=O)N(C(N)=O)C1 | 0 |

C6H6N2 (±1.5 kJ/mol):

| isomer | ΔH relative to the lowest isomer listed (kJ/mol) |
| --- | --- |
| C#Cn1ccc(N)c1 | 41 |
| C#CCc1cc[nH]n1 | 16 |
| C#Cc1cc(C)[nH]n1 | 0 |

C2H4ClNO (±0.6 kJ/mol):

| isomer | ΔH relative to the lowest isomer listed (kJ/mol) |
| --- | --- |
| OC/N=C/Cl | 9 |
| OC/N=C\Cl | 0 |

C14H14O3 (±1.1 kJ/mol):

| isomer | ΔH relative to the lowest isomer listed (kJ/mol) |
| --- | --- |
| C=C/C=C(/OC(C)=O)C(=O)Cc1ccccc1 | 12 |
| C=C/C=C(\OC(C)=O)C(=O)Cc1ccccc1 | 0 |